Relaxed molecules: calculated positions (Å); atoms in the order of the SMILES, hydrogens last

C[SiH2][Si](C)(C)C:

Bonds of each atom but hydrogen, with their lengths:
C1: Si2 1.877, H7 1.089, H8 1.091, H9 1.090
Si2: C1 1.877, Si3 2.335, H10 1.484, H11 1.485
Si3: Si2 2.335, C4 1.873, C5 1.876, C6 1.874
C4: Si3 1.873, H12 1.092, H13 1.091, H14 1.091
C5: Si3 1.876, H15 1.091, H16 1.091, H17 1.091
C6: Si3 1.874, H18 1.091, H19 1.092, H20 1.092

atom x y z
C1 -1.609 -0.648 -2.211
Si2 -0.035 0.269 -1.759
Si3 0.390 0.158 0.534
C4 1.968 1.074 0.958
C5 0.557 -1.640 1.041
C6 -1.045 0.925 1.464
H7 -1.804 -0.589 -3.281
H8 -1.534 -1.702 -1.939
H9 -2.466 -0.226 -1.687
H10 1.102 -0.311 -2.517
H11 -0.157 1.685 -2.189
H12 2.173 1.009 2.029
H13 1.895 2.130 0.695
H14 2.825 0.656 0.428
H15 -0.354 -2.198 0.822
H16 1.380 -2.125 0.514
H17 0.750 -1.722 2.112
H18 -1.172 1.976 1.200
H19 -0.881 0.868 2.542
H20 -1.982 0.410 1.242

C[Si](C)(C)C[C@@H](O)c1ccc(F)cc1:

Bonds of each atom but hydrogen, with their lengths:
C1: Si2 1.868, H15 1.092, H16 1.092, H17 1.090
Si2: C1 1.868, C3 1.871, C4 1.868, C5 1.885
C3: Si2 1.871, H18 1.092, H19 1.092, H20 1.091
C4: Si2 1.868, H21 1.091, H22 1.090, H23 1.092
C5: Si2 1.885, C6 1.519, H24 1.095, H25 1.094
C6: C5 1.519, O7 1.429, C8 1.511, H26 1.096
O7: C6 1.429, H27 0.961
C8: C6 1.511, C9 1.391, C14 1.396
C9: C8 1.391, C10 1.393, H28 1.082
C10: C9 1.393, C11 1.381, H29 1.080
C11: C10 1.381, F12 1.343, C13 1.385
F12: C11 1.343
C13: C11 1.385, C14 1.388, H30 1.081
C14: C8 1.396, C13 1.388, H31 1.082

atom x y z
C1 -0.916 1.097 -1.434
Si2 -0.037 -0.524 -1.734
C3 -1.216 -1.950 -1.457
C4 0.580 -0.560 -3.497
C5 1.473 -0.714 -0.622
C6 1.235 -1.019 0.847
O7 2.523 -1.154 1.450
C8 0.419 0.047 1.540
C9 -0.853 -0.234 2.027
C10 -1.631 0.757 2.621
C11 -1.102 2.028 2.726
F12 -1.840 2.994 3.297
C13 0.168 2.341 2.271
C14 0.925 1.341 1.677
H15 -1.710 1.237 -2.170
H16 -0.225 1.937 -1.530
H17 -1.363 1.147 -0.441
H18 -1.646 -1.927 -0.454
H19 -0.714 -2.911 -1.586
H20 -2.042 -1.909 -2.169
H21 -0.245 -0.440 -4.201
H22 1.081 -1.501 -3.726
H23 1.290 0.249 -3.679
H24 2.071 0.201 -0.692
H25 2.095 -1.516 -1.031
H26 0.694 -1.968 0.932
H27 2.396 -1.281 2.394
H28 -1.250 -1.237 1.938
H29 -2.621 0.554 3.001
H30 0.542 3.349 2.382
H31 1.921 1.562 1.318